**Conformers, computed (gas phase, atoms numbered as in the SMILES, hydrogens last, from a machine-learned potential, ±0.004 eV)**

O[C@H]1CC[C@H]1c1ccco1:

| conformer | shape | energy above the lowest (eV) |
| --- | --- | --- |
| 1 | H11-O1-C2-C3 -54°; C4-C5-C6-C7 -128° | 0.000 |
| 2 | H11-O1-C2-C3 -147°; C4-C5-C6-C7 31° | 0.041 |
| 3 | H11-O1-C2-C3 -171°; C4-C5-C6-C7 -149° | 0.085 |
| 4 | H11-O1-C2-C3 179°; C4-C5-C6-C7 95° | 0.098 |

O[C@H]1CC[C@@H]1c1ccco1:

| conformer | shape | energy above the lowest (eV) |
| --- | --- | --- |
| 1 | H11-O1-C2-C3 175°; C4-C5-C6-C7 135° | 0.000 |
| 2 | H11-O1-C2-C3 -177°; C4-C5-C6-C7 3° | 0.017 |
| 3 | H11-O1-C2-C3 -51°; C4-C5-C6-C7 131° | 0.019 |
| 4 | H11-O1-C2-C3 88°; C4-C5-C6-C7 131° | 0.026 |
| 5 | H11-O1-C2-C3 68°; C4-C5-C6-C7 131° | 0.141 |

C=C(/C=C/S)C1CC1:

| conformer | shape | energy above the lowest (eV) |
| --- | --- | --- |
| 1 | C1-C2-C3-C4 -177°; C3-C4-S5-H13 1°; C1-C2-C6-C7 28° | 0.000 |
| 2 | C1-C2-C3-C4 176°; C3-C4-S5-H13 -172°; C1-C2-C6-C7 -28° | 0.015 |
| 3 | C1-C2-C3-C4 -35°; C3-C4-S5-H13 151°; C1-C2-C6-C7 -95° | 0.119 |
| 4 | C1-C2-C3-C4 -37°; C3-C4-S5-H13 -5°; C1-C2-C6-C7 -93° | 0.119 |
| 5 | C1-C2-C3-C4 -35°; C3-C4-S5-H13 -3°; C1-C2-C6-C7 96° | 0.142 |

C=C(/C=C\S)C1CC1:

| conformer | shape | energy above the lowest (eV) |
| --- | --- | --- |
| 1 | C1-C2-C3-C4 178°; C3-C4-S5-H13 173°; C1-C2-C6-C7 -25° | 0.000 |
| 2 | C1-C2-C3-C4 -37°; C3-C4-S5-H13 -165°; C1-C2-C6-C7 -94° | 0.038 |
| 3 | C1-C2-C3-C4 -49°; C3-C4-S5-H13 -4°; C1-C2-C6-C7 -91° | 0.047 |
| 4 | C1-C2-C3-C4 -36°; C3-C4-S5-H13 -166°; C1-C2-C6-C7 97° | 0.054 |
| 5 | C1-C2-C3-C4 -47°; C3-C4-S5-H13 -5°; C1-C2-C6-C7 97° | 0.065 |

CCOCC(C)(C)c1ccnc(S)c1:

| conformer | shape | energy above the lowest (eV) |
| --- | --- | --- |
| 1 | C1-C2-O3-C4 178°; C2-O3-C4-C5 -177°; O3-C4-C5-C6 180°; C4-C5-C8-C9 60°; N11-C12-S13-H30 1° | 0.000 |
| 2 | C1-C2-O3-C4 -180°; C2-O3-C4-C5 175°; O3-C4-C5-C6 54°; C4-C5-C8-C9 -112°; N11-C12-S13-H30 -2° | 0.005 |
| 3 | C1-C2-O3-C4 -179°; C2-O3-C4-C5 -177°; O3-C4-C5-C6 -54°; C4-C5-C8-C9 -70°; N11-C12-S13-H30 0° | 0.007 |
| 4 | C1-C2-O3-C4 180°; C2-O3-C4-C5 180°; O3-C4-C5-C6 -60°; C4-C5-C8-C9 180°; N11-C12-S13-H30 1° | 0.025 |
| 5 | C1-C2-O3-C4 -81°; C2-O3-C4-C5 171°; O3-C4-C5-C6 60°; C4-C5-C8-C9 -61°; N11-C12-S13-H30 -1° | 0.051 |

N#Cc1ccc([SiH2]OCCF)cc1:

| conformer | shape | energy above the lowest (eV) |
| --- | --- | --- |
| 1 | C5-C6-Si7-O8 -77°; C6-Si7-O8-C9 -38°; Si7-O8-C9-C10 -76°; O8-C9-C10-F11 66° | 0.000 |
| 2 | C5-C6-Si7-O8 -84°; C6-Si7-O8-C9 -100°; Si7-O8-C9-C10 79°; O8-C9-C10-F11 -68° | 0.020 |
| 3 | C5-C6-Si7-O8 -55°; C6-Si7-O8-C9 123°; Si7-O8-C9-C10 -101°; O8-C9-C10-F11 68° | 0.020 |
| 4 | C5-C6-Si7-O8 24°; C6-Si7-O8-C9 -151°; Si7-O8-C9-C10 -79°; O8-C9-C10-F11 65° | 0.023 |
| 5 | C5-C6-Si7-O8 -122°; C6-Si7-O8-C9 64°; Si7-O8-C9-C10 176°; O8-C9-C10-F11 -68° | 0.063 |